Calculated positions (Å) and forces (eV/Å, ±0.009), distorted molecules. Atoms in the order of the SMILES, hydrogens last

C=C(CCl)CO/C=C\CO:

Energy above the relaxed shape: 2.042 eV

atom	x (Å)	y (Å)	z (Å)	Fx (eV/Å)	Fy (eV/Å)	Fz (eV/Å)
C1	1.618	-1.907	1.543	-0.807	-1.580	1.595
C2	0.661	-0.990	1.587	3.810	1.829	-2.472
C3	-0.677	-1.314	1.634	-5.039	1.117	0.066
Cl4	-1.515	-0.629	3.360	0.884	-0.487	-2.111
C5	1.076	0.405	1.170	-6.197	1.875	3.817
O6	0.244	0.992	0.141	1.681	-1.088	-0.892
C7	0.657	0.507	-1.075	-0.522	-0.964	-0.764
C8	-0.095	0.540	-2.174	-1.975	-0.080	-0.465
C9	-1.536	1.149	-2.166	1.776	0.258	0.727
O10	-1.512	2.361	-2.935	1.021	2.045	0.437
H11	1.420	-2.939	1.839	0.031	0.207	-0.243
H12	2.618	-1.608	1.534	1.460	0.296	-0.567
H13	-1.327	-0.975	0.725	1.081	-0.125	2.051
H14	-0.814	-2.332	1.785	-0.429	-1.738	0.288
H15	2.067	0.642	1.127	2.660	0.259	-0.589
H16	0.573	1.012	2.030	1.574	-0.639	-0.807
H17	1.528	-0.142	-1.139	0.356	0.524	0.575
H18	0.238	0.015	-3.099	-0.140	0.699	0.913
H19	-2.259	0.397	-2.600	0.670	1.265	0.227
H20	-1.816	1.422	-1.113	0.109	-0.670	-0.900
H21	-0.883	3.105	-2.538	-2.003	-3.003	-0.886

OB(O)[C@@H]1CC[C@@H](C2CCC2)C1:

Energy above the relaxed shape: 0.978 eV

atom	x (Å)	y (Å)	z (Å)	Fx (eV/Å)	Fy (eV/Å)	Fz (eV/Å)
O1	2.676	-3.333	-1.539	0.017	-0.009	-0.011
B2	2.350	-2.006	-1.450	0.010	0.016	-0.019
O3	3.146	-1.006	-1.947	-0.067	0.009	0.037
C4	0.983	-1.604	-0.795	0.016	0.037	-0.018
C5	-0.082	-1.234	-1.849	0.022	0.000	0.008
C6	-1.128	-0.492	-1.027	-0.040	-0.007	0.010
C7	-0.298	0.418	-0.116	0.005	0.007	0.007
C8	-1.007	0.805	1.159	0.009	-0.050	-0.008
C9	-0.387	1.887	2.074	-0.154	-0.183	0.229
C10	-1.818	2.388	2.371	-1.282	-1.662	2.843
C11	-2.280	1.677	1.080	-0.115	-0.172	0.245
C12	1.024	-0.357	0.121	0.004	-0.024	0.020
H13	3.501	-3.521	-1.988	-0.021	0.005	0.016
H14	3.949	-1.296	-2.378	0.054	-0.025	-0.026
H15	0.594	-2.452	-0.228	-0.007	-0.018	0.014
H16	0.349	-0.558	-2.593	-0.004	-0.001	-0.007
H17	-0.474	-2.106	-2.374	-0.006	0.003	0.002
H18	-1.687	-1.210	-0.418	0.015	0.009	-0.008
H19	-1.848	0.062	-1.631	0.004	-0.004	-0.001
H20	-0.071	1.337	-0.666	-0.001	0.004	-0.011
H21	-1.216	-0.096	1.747	-0.004	0.031	-0.001
H22	0.168	2.612	1.478	-0.031	0.077	-0.002
H23	0.232	1.565	2.909	0.015	0.007	-0.021
H24	-2.350	1.760	3.521	1.645	1.985	-3.573
H25	-1.978	3.462	2.448	-0.128	-0.137	0.279
H26	-3.248	1.179	1.083	0.031	0.018	-0.028
H27	-2.227	2.349	0.221	0.010	0.066	0.039
H28	1.121	-0.650	1.169	-0.005	0.006	-0.011
H29	1.882	0.271	-0.115	0.004	0.010	-0.004

CN(C)CC(=O)NCS(C)(=O)=O:

Energy above the relaxed shape: 2.114 eV

atom	x (Å)	y (Å)	z (Å)	Fx (eV/Å)	Fy (eV/Å)	Fz (eV/Å)
C1	-1.019	-3.260	0.533	1.869	2.922	1.024
N2	-0.589	-1.754	0.250	-0.599	-5.723	0.352
C3	-1.806	-1.141	-0.115	0.583	3.762	-1.382
C4	0.030	-1.310	1.451	-3.086	6.386	-2.282
C5	0.849	0.003	0.965	-2.511	-1.029	8.895
O6	1.102	0.891	1.803	-0.122	-0.458	-1.138
N7	1.205	-0.043	-0.217	3.582	2.902	-6.153
C8	1.962	1.140	-0.740	-4.455	-2.715	-3.410
S9	0.826	2.310	-1.597	-0.293	-1.160	1.641
C10	0.022	3.076	-0.213	0.884	0.603	-2.404
O11	1.596	3.241	-2.335	0.729	0.780	-0.136
O12	-0.136	1.520	-2.288	-0.571	-0.519	-0.357
H13	-1.702	-3.331	1.363	-0.490	0.242	0.336
H14	-0.156	-3.835	0.777	0.768	-0.279	0.120
H15	-1.429	-3.619	-0.327	-1.263	-1.004	-2.278
H16	-2.205	-1.555	-1.022	-0.214	-0.535	-0.171
H17	-1.583	-0.049	-0.432	-0.385	-1.399	0.610
H18	-2.538	-1.093	0.659	-0.759	-0.168	0.775
H19	0.679	-1.955	1.815	2.803	-3.071	1.770
H20	-0.755	-0.950	2.181	1.068	-0.390	-0.231
H21	0.910	-0.764	-0.831	-0.446	-0.614	-0.348
H22	2.416	1.625	-0.021	2.459	2.194	3.631
H23	2.547	0.863	-1.563	1.277	-0.620	-0.865
H24	-0.644	3.742	-0.676	-1.200	0.878	-0.644
H25	-0.483	2.387	0.356	-0.810	-1.570	1.421
H26	0.732	3.672	0.262	1.182	0.584	1.224

O=C[C@@H]1C(=O)NC(=O)[C@@H]1c1ccco1:

Energy above the relaxed shape: 0.403 eV

atom	x (Å)	y (Å)	z (Å)	Fx (eV/Å)	Fy (eV/Å)	Fz (eV/Å)
O1	0.916	-1.967	1.595	-0.240	0.987	0.568
C2	0.833	-0.789	1.889	1.378	-0.858	-2.796
C3	1.410	0.291	0.858	-0.878	-0.882	3.809
C4	0.996	1.687	1.336	-0.188	0.248	-0.162
O5	0.909	2.154	2.454	0.272	-0.704	-0.926
N6	0.720	2.368	0.164	-0.189	1.922	0.236
C7	0.775	1.633	-0.983	0.006	-1.585	-0.560
O8	0.644	1.997	-2.119	0.000	0.463	0.156
C9	0.970	0.137	-0.543	0.236	0.448	-2.004
C10	-0.321	-0.573	-0.720	-0.587	0.056	-0.477
C11	-0.752	-1.536	-1.578	-0.151	0.071	0.298
C12	-2.145	-1.749	-1.229	0.947	-1.817	-1.911
C13	-2.426	-0.945	-0.234	-0.639	1.695	1.223
O14	-1.366	-0.134	0.069	0.603	-0.544	0.163
H15	0.427	-0.437	2.804	-0.478	0.468	1.064
H16	2.472	0.236	1.016	0.596	-0.062	-0.182
H17	0.536	3.379	0.146	0.056	-0.819	0.063
H18	1.706	-0.329	-1.246	-0.563	0.422	0.780
H19	-0.176	-2.053	-2.344	-0.189	0.254	0.392
H20	-2.801	-2.482	-1.674	0.038	0.149	0.084
H21	-3.335	-0.762	0.300	-0.033	0.092	0.182